**Geometry, calculated (gas phase, Å, at the energy minimum)**

CC(=O)CCOC(=O)OC[C@@H]1CO1, C8H12O5

25
CC(=O)CCOC(=O)OC[C@@H]1CO1 C8H12O5
C 0.692 4.748 -0.720
C 0.968 3.725 0.350
O 1.233 4.040 1.490
C 0.899 2.274 -0.069
C 1.135 1.344 1.099
O 1.175 -0.027 0.663
C -0.015 -0.575 0.442
O -1.084 -0.031 0.555
O 0.172 -1.840 0.068
C -1.045 -2.553 -0.194
C -0.667 -3.947 -0.559
C -1.597 -5.042 -0.296
O -0.449 -4.842 0.529
H 1.384 4.614 -1.552
H -0.315 4.607 -1.113
H 0.793 5.747 -0.310
H -0.078 2.083 -0.517
H 1.644 2.102 -0.850
H 2.106 1.520 1.550
H 0.364 1.463 1.855
H -1.671 -2.549 0.696
H -1.579 -2.062 -1.008
H 0.046 -4.050 -1.369
H -2.545 -4.827 0.182
H -1.566 -5.924 -0.921

Rotational constants (GHz): 3.280, 0.239, 0.233

CC(=O)CCOC(=O)OCCl, C6H9ClO4

20
CC(=O)CCOC(=O)OCCl C6H9ClO4
C 2.463 1.721 -1.947
C 1.117 1.055 -2.057
O 0.640 0.734 -3.123
C 0.380 0.806 -0.760
C -0.927 0.082 -0.995
O -1.663 -0.048 0.238
C -1.231 -1.008 1.040
O -0.317 -1.760 0.845
O -2.020 -1.005 2.135
C -1.626 -1.900 3.139
Cl -0.355 -1.194 4.163
H 2.363 2.681 -1.441
H 2.885 1.864 -2.936
H 3.131 1.107 -1.343
H 0.199 1.767 -0.272
H 1.022 0.229 -0.093
H -0.760 -0.902 -1.423
H -1.580 0.650 -1.648
H -1.227 -2.815 2.717
H -2.494 -2.064 3.762

Rotational constants (GHz): 2.101, 0.366, 0.331

CC(=O)CCOC(=O)OCOC(C)=O, C8H12O6

26
CC(=O)CCOC(=O)OCOC(C)=O C8H12O6
C 2.294 -3.883 1.328
C 1.154 -2.995 1.745
O 1.173 -2.353 2.769
C -0.049 -2.962 0.816
C -0.859 -1.703 0.972
O -0.049 -0.640 0.438
C -0.551 0.573 0.628
O -1.598 0.837 1.150
O 0.333 1.458 0.133
C -0.083 2.806 0.203
O -0.932 3.113 -0.880
C -0.306 3.446 -2.044
C -1.314 3.676 -3.126
O 0.885 3.538 -2.153
H 3.034 -3.939 2.120
H 1.927 -4.879 1.081
H 2.749 -3.474 0.425
H -0.672 -3.825 1.068
H 0.270 -3.094 -0.218
H -1.794 -1.748 0.417
H -1.069 -1.497 2.018
H 0.825 3.394 0.155
H -0.667 2.975 1.099
H -1.854 2.751 -3.315
H -2.038 4.420 -2.802
H -0.808 4.005 -4.026

Rotational constants (GHz): 1.590, 0.251, 0.242

CC(=O)CCOC(=O)OCc1ccc(C#N)cc1, C13H13NO4

31
CC(=O)CCOC(=O)OCc1ccc(C#N)cc1 C13H13NO4
C -2.920 4.995 -0.843
C -2.488 3.693 -1.462
O -2.288 3.578 -2.652
C -2.315 2.523 -0.521
C -1.884 1.274 -1.256
O -1.859 0.142 -0.365
C -0.787 0.067 0.413
O 0.133 0.845 0.438
O -0.909 -1.022 1.176
C 0.223 -1.292 2.025
C 1.296 -2.026 1.276
C 1.184 -3.403 1.081
C 2.154 -4.097 0.375
C 3.252 -3.407 -0.142
C 4.265 -4.121 -0.865
N 5.084 -4.699 -1.446
C 3.373 -2.030 0.046
C 2.394 -1.346 0.753
H -2.183 5.317 -0.108
H -3.030 5.752 -1.612
H -3.864 4.860 -0.315
H -1.579 2.793 0.239
H -3.259 2.349 0.001
H -0.905 1.402 -1.708
H -2.601 1.004 -2.023
H -0.185 -1.910 2.820
H 0.596 -0.357 2.435
H 0.332 -3.932 1.484
H 2.073 -5.164 0.226
H 4.227 -1.508 -0.360
H 2.471 -0.277 0.891

Rotational constants (GHz): 0.991, 0.144, 0.135

CC(=O)COC(=O)OCC(C)=O, C7H10O5

22
CC(=O)COC(=O)OCC(C)=O C7H10O5
C 0.088 -1.373 3.320
C -0.351 -0.626 2.093
O 0.031 0.485 1.817
C -1.322 -1.372 1.193
O -1.648 -0.625 0.036
C -0.639 -0.530 -0.834
O 0.404 -1.124 -0.768
O -0.999 0.319 -1.792
C -0.004 0.514 -2.801
C 1.142 1.422 -2.378
C 1.003 2.215 -1.113
O 2.098 1.497 -3.114
H -0.769 -1.793 3.847
H 0.641 -0.708 3.975
H 0.728 -2.203 3.021
H -2.260 -1.528 1.721
H -0.897 -2.341 0.928
H -0.528 0.990 -3.626
H 0.408 -0.437 -3.128
H 1.847 2.890 -1.026
H 0.067 2.774 -1.125
H 0.963 1.554 -0.247

Rotational constants (GHz): 1.848, 0.535, 0.471

CC(=O)COC(=O)OCC(N)=O, C6H9NO5

21
CC(=O)COC(=O)OCC(N)=O C6H9NO5
C 1.240 3.151 -0.282
C 0.456 1.949 0.155
O -0.477 1.502 -0.470
C 0.914 1.296 1.449
O 0.104 0.183 1.764
C 0.267 -0.838 0.910
O 1.192 -0.975 0.156
O -0.772 -1.653 1.052
C -0.787 -2.771 0.158
C -1.347 -2.469 -1.222
N -1.725 -1.201 -1.481
O -1.456 -3.390 -2.008
H 2.243 2.833 -0.569
H 0.753 3.621 -1.130
H 1.344 3.863 0.536
H 0.801 1.997 2.273
H 1.964 1.015 1.359
H -1.430 -3.510 0.625
H 0.213 -3.175 0.033
H -2.005 -1.002 -2.425
H -1.493 -0.426 -0.883

Rotational constants (GHz): 1.842, 0.563, 0.480